## Computed conformers (isolated molecules, atoms numbered as in the SMILES, hydrogens last, ±0.1 kcal/mol)

### CC(=O)OB(O)c1nn[nH]n1

conformer: shape | energy above the lowest (kcal/mol)
1: C1-C2-O4-B5 -180°; C2-O4-B5-O6 0°; O4-B5-O6-H15 0°; O4-B5-C7-N8 2°; hydrogen bond O6-H···O3 1.88 Å | 0.00
2: C1-C2-O4-B5 -179°; C2-O4-B5-O6 0°; O4-B5-O6-H15 0°; O4-B5-C7-N8 -178°; hydrogen bond O6-H···O3 1.89 Å | 0.41
3: C1-C2-O4-B5 79°; C2-O4-B5-O6 -2°; O4-B5-O6-H15 179°; O4-B5-C7-N8 179° | 4.13
4: C1-C2-O4-B5 -143°; C2-O4-B5-O6 -151°; O4-B5-O6-H15 6°; O4-B5-C7-N8 20° | 4.27
5: C1-C2-O4-B5 -147°; C2-O4-B5-O6 -150°; O4-B5-O6-H15 7°; O4-B5-C7-N8 -164° | 5.13

### CC(=O)OC(=O)[C@@H](Nc1cnn[nH]1)c1ccn[nH]1

1: C1-C2-O4-C5 166°; C2-O4-C5-O6 139°; O4-C5-C7-N8 -159°; C5-C7-N8-C9 -157°; C7-N8-C9-C10 140° | 0.00
2: C1-C2-O4-C5 -163°; C2-O4-C5-O6 -133°; O4-C5-C7-N8 19°; C5-C7-N8-C9 -141°; C7-N8-C9-C10 -122°; hydrogen bond N13-H···O3 2.08 Å; hydrogen bond N18-H···O6 2.11 Å | 0.17
3: C1-C2-O4-C5 158°; C2-O4-C5-O6 -31°; O4-C5-C7-N8 -180°; C5-C7-N8-C9 -154°; C7-N8-C9-C10 137° | 0.98
4: C1-C2-O4-C5 -180°; C2-O4-C5-O6 -84°; O4-C5-C7-N8 -173°; C5-C7-N8-C9 -156°; C7-N8-C9-C10 135° | 1.13
5: C1-C2-O4-C5 -44°; C2-O4-C5-O6 -11°; O4-C5-C7-N8 -180°; C5-C7-N8-C9 -155°; C7-N8-C9-C10 138° | 1.22